Computed forces (eV/Å, ±0.009) and positions (Å), distorted molecules. Atoms in the order of the SMILES, hydrogens last

[N-]=[N+]=NCCCC1CC1

Energy above the relaxed shape: 3.197 eV

atom  Fx (eV/Å)  Fy (eV/Å)  Fz (eV/Å)  x (Å)   y (Å)   z (Å)
N1    -2.188     -7.831     3.773      -0.938  -3.937  -0.046
N2    1.674      8.191      -3.085     -0.676  -3.042  -0.576
N3    1.198      -1.111     -1.114     -0.267  -1.967  -1.011
C4    -1.971     -3.313     0.227      -1.145  -0.798  -1.085
C5    -2.128     7.080      -0.665     -0.328  0.238   -1.603
C6    -4.183     -9.336     5.336      0.808   0.857   -0.776
C7    -2.839     -0.682     0.280      0.372   1.288   0.651
C8    -0.789     2.201      -0.838     0.285   0.126   1.854
C9    0.667      1.497      2.291      1.327   1.234   1.739
H10   0.827      -0.039     1.280      -1.993  -0.959  -1.836
H11   -0.577     0.952      -0.143     -1.480  -0.726  -0.053
H12   2.354      -2.425     0.205      -1.214  1.219   -1.714
H13   0.545      -0.330     -0.421     -0.098  0.089   -2.638
H14   3.828      6.977      -4.252     1.102   1.652   -1.142
H15   0.332      1.793      -0.349     1.454   -0.067  -0.614
H16   2.067      -1.675     -0.676     -0.505  2.079   0.789
H17   -0.812     0.298      0.931      0.659   -0.815  1.409
H18   2.253      -0.867     -1.995     -0.600  0.280   2.637
H19   0.402      -1.496     -0.734     1.212   2.119   2.449
H20   -0.658     0.115      -0.052     2.380   0.960   1.571

CN(C)/C=C\c1cccs1

Energy above the relaxed shape: 1.514 eV

atom  Fx (eV/Å)  Fy (eV/Å)  Fz (eV/Å)  x (Å)   y (Å)   z (Å)
C1    -0.032     -0.025     -0.016     -1.105  -2.732  -0.218
N2    0.006      0.001      -0.017     -0.632  -1.376  -0.430
C3    0.010      -0.016     -0.010     -1.189  -0.813  -1.657
C4    -0.084     0.126      0.042      0.779   -1.299  -0.395
C5    0.278      0.164      0.038      1.443   -0.210  0.016
C6    -3.727     -4.029     -1.120     0.880   1.011   0.559
C7    12.903     1.183      -1.477     1.394   2.114   0.937
C8    -3.560     2.879      1.735      0.818   3.164   1.463
C9    -1.238     0.320      0.345      -0.503  2.823   1.525
S10   -1.287     -0.194     0.114      -0.795  1.248   0.919
H11   0.025      0.006      0.001      -2.193  -2.734  -0.185
H12   0.008      -0.002     0.019      -0.730  -3.108  0.730
H13   0.001      0.005      0.002      -0.782  -3.414  -1.019
H14   0.000      -0.002     0.004      -0.927  -1.413  -2.539
H15   0.001      0.013      0.003      -0.819  0.198   -1.799
H16   -0.006     0.004      0.007      -2.274  -0.776  -1.571
H17   0.025      0.006      0.007      1.336   -2.172  -0.731
H18   0.024      0.024      0.013      2.523   -0.227  -0.046
H19   -3.480     -0.193     0.444      2.677   2.181   0.771
H20   0.259      -0.214     -0.129     1.209   4.111   1.797
H21   -0.124     -0.057     -0.005     -1.322  3.414   1.901

C=C(CO/C=C/[C@H]1CO1)[Si](C)(C)C

Energy above the relaxed shape: 7.714 eV

atom  Fx (eV/Å)  Fy (eV/Å)  Fz (eV/Å)  x (Å)   y (Å)   z (Å)
C1    11.665     -3.471     2.294      -0.198  2.209   0.420
C2    -4.212     -1.074     -1.965     0.142   1.026   0.998
C3    -3.594     -3.885     -0.416     1.525   0.536   1.128
O4    0.026      2.011      0.057      1.632   -0.928  0.673
C5    -0.801     1.314      9.035      1.778   -1.169  -0.721
C6    -1.689     8.679      -3.681     1.848   -0.280  -1.563
C7    1.853      -2.336     -5.650     1.862   -0.607  -2.902
C8    0.357      4.409      6.562      1.384   0.168   -4.085
O9    -1.013     -0.268     0.270      2.784   0.200   -3.773
Si10  1.714      5.884      4.234      -1.441  -0.241  1.304
C11   11.373     8.746      -0.985     -1.134  -1.051  2.979
C12   -1.333     -11.288    2.001      -2.925  1.061   1.398
C13   -3.446     -2.503     -5.136     -1.547  -1.405  0.101
H14   -1.576     -1.075     -1.058     0.759   2.915   0.483
H15   -8.214     4.489      -0.341     -0.929  2.765   0.395
H16   1.455      -0.600     2.256      1.569   0.535   2.158
H17   3.114      2.226      -1.822     2.172   1.112   0.646
H18   0.576      -5.751     -1.251     1.859   -2.130  -0.712
H19   0.908      -2.506     0.522      1.573   0.866   -1.446
H20   -0.361     0.875      0.239      2.062   -1.686  -3.126
H21   -1.194     -2.018     -3.906     1.127   -0.160  -4.975
H22   1.327      -2.058     -1.111     0.799   1.158   -3.728
H23   -2.598     1.301      -0.006     -0.044  -1.617  2.901
H24   -0.868     -1.684     -2.550     -0.923  -0.309  3.937
H25   -8.159     -8.506     3.107      -1.726  -1.684  3.184
H26   0.829      1.646      -0.557     -3.774  0.354   1.716
H27   -1.058     3.274      -7.581     -2.956  1.400   0.531
H28   2.119      5.378      5.987      -2.615  1.638   2.060
H29   1.322      0.267      -0.014     -2.542  -1.951  0.258
H30   0.508      -0.582     -0.394     -0.738  -2.095  0.136
H31   0.970      -0.896     1.863      -1.761  -0.943  -0.961

O=N[C@H](Br)CBr

Energy above the relaxed shape: 0.787 eV

atom  Fx (eV/Å)  Fy (eV/Å)  Fz (eV/Å)  x (Å)   y (Å)   z (Å)
O1    -4.507     8.144      5.572      0.030   2.336   0.558
N2    4.493      -8.470     -5.496     0.481   1.518   -0.004
C3    0.199      0.841      -0.915     0.102   0.054   0.551
Br4   -0.185     -0.067     -0.043     1.661   -0.467  1.544
C5    1.196      3.188      0.058      -0.140  -0.850  -0.631
Br6   -0.139     0.009      -0.154     -1.747  -0.315  -1.524
H7    -0.469     -0.014     0.863      -0.763  0.177   1.160
H8    -0.397     -3.229     0.518      -0.240  -1.773  -0.234
H9    -0.191     -0.403     -0.403     0.725   -0.712  -1.272